## Interaction energies of CC(O)(O)Br and C#C, Br···C, calculated (gas phase, molecules kept rigid in the shapes that they have in contact, zero with the same shapes far apart, ±0.4 kJ/mol)

distance (Å): energy (kJ/mol)
3.24: -17.2
3.44: -25.4
3.64: -27.5
3.84: -26.3
4.04: -23.5
4.34: -18.6
4.64: -14.0
5.14: -8.4
5.64: -5.0
6.64: -1.8
7.64: -0.8
9.64: -0.2